Computed electron affinities of radicals (isolated molecules, 298.15 K, from a machine-learned potential, ±2 kJ/mol)

| radical | anion | electron affinity (kJ/mol) |
| --- | --- | --- |
| [CH2]S(=O)(=O)OCC(N)=O | [CH2-]S(=O)(=O)OCC(N)=O | 283 |
| CS(=O)(=O)O[CH]C(N)=O | CS(=O)(=O)O[CH-]C(N)=O | 214 |
| CS(=O)(=O)OCC([NH])=O | CS(=O)(=O)OCC([NH-])=O | 351 |
| [CH2]S(=O)(=O)OCC1CC1 | [CH2-]S(=O)(=O)OCC1CC1 | 230 |
| [CH2]S(=O)(=O)OCCC#N | [CH2-]S(=O)(=O)OCCC#N | 278 |
| [CH2]S(=O)(=O)OCCCO | [CH2-]S(=O)(=O)OCCCO | 258 |
| CS(=O)(=O)OCCC[O] | CS(=O)(=O)OCCC[O-] | 267 |